Computed proton affinities of O=C(O)c1nc(C2CC2)co1 (gas phase, 298.15 K, ±0.5 kcal/mol)

ion formed,atom,proton affinity (kcal/mol)
O=C(O)c1[nH+]c(C2CC2)co1,N,212.6
OC(=[OH+])c1nc(C2CC2)co1,O,196.4
O=C([OH2+])c1nc(C2CC2)co1,O,175.4